# Deprotonation enthalpies (calculated, isolated molecules, 298.15 K, from a machine-learned potential, ±0.02 eV)

## O=C(CC1CC1)OCF

{"ion_formed": "O=C([CH-]C1CC1)OCF", "atom": "C", "deprotonation_enthalpy_ev": 15.634}

## O=C(CCO)OCBr

{"ion_formed": "O=C([CH-]CO)OCBr", "atom": "C", "deprotonation_enthalpy_ev": 15.253}
{"ion_formed": "O=C(CC[O-])OCBr", "atom": "O", "deprotonation_enthalpy_ev": 15.624}

## O=C(CCl)OCCO

{"ion_formed": "O=C([CH-]Cl)OCCO", "atom": "C", "deprotonation_enthalpy_ev": 15.231}
{"ion_formed": "O=C(CCl)OCC[O-]", "atom": "O", "deprotonation_enthalpy_ev": 15.669}

## O=C(CF)OCC1CC1

{"ion_formed": "O=C([CH-]F)OCC1CC1", "atom": "C", "deprotonation_enthalpy_ev": 15.982}